## Enthalpies of homolysis of O=C(Oc1cccc(Oc2cc(Cl)ccn2)c1)c1ccno1, calculated (gas phase, 298.15 K, from a machine-learned potential, ±0.7 kcal/mol)

bond	radicals formed	enthalpy of homolysis (kcal/mol)
C-H	O=C(Oc1cccc(Oc2cc(Cl)ccn2)c1)c1[c]cno1 + hydrogen atom ([H])	122.5
C-H	O=C(Oc1cccc(Oc2cc(Cl)ccn2)c1)c1c[c]no1 + hydrogen atom ([H])	117.7
C-H	O=C(Oc1cccc(Oc2[c]c(Cl)ccn2)c1)c1ccno1 + hydrogen atom ([H])	116.6
C-H	O=C(Oc1cccc(Oc2cc(Cl)[c]cn2)c1)c1ccno1 + hydrogen atom ([H])	116.4
C-H	O=C(Oc1[c]ccc(Oc2cc(Cl)ccn2)c1)c1ccno1 + hydrogen atom ([H])	114.4
C-H	O=C(Oc1cc[c]c(Oc2cc(Cl)ccn2)c1)c1ccno1 + hydrogen atom ([H])	114.1
C-H	O=C(Oc1[c]c(Oc2cc(Cl)ccn2)ccc1)c1ccno1 + hydrogen atom ([H])	113.7
C-H	O=C(Oc1c[c]cc(Oc2cc(Cl)ccn2)c1)c1ccno1 + hydrogen atom ([H])	113.4
C-H	O=C(Oc1cccc(Oc2cc(Cl)c[c]n2)c1)c1ccno1 + hydrogen atom ([H])	108.4
C-C	O=[C]Oc1cccc(Oc2cc(Cl)ccn2)c1 + [c]1ccno1	108.3
C-O	[O]C(=O)c1ccno1 + Clc1ccnc(Oc2c[c]ccc2)c1	102.5
C-Cl	O=C(Oc1cccc(Oc2c[c]ccn2)c1)c1ccno1 + chlorine atom ([Cl])	96.3
C-O	O=C(Oc1c[c]ccc1)c1ccno1 + [O]c1cc(Cl)ccn1	88.0
C-O	[O]c1cccc(OC(=O)c2ccno2)c1 + Clc1c[c]ncc1	81.7
C-O	O=[C]c1ccno1 + [O]c1cccc(Oc2cc(Cl)ccn2)c1	76.6